Calculated conformers of CO[C@@H]1C[C@H](SC)CCC1=O (gas phase, atoms numbered as in the SMILES, hydrogens last, from a machine-learned potential, ±0.4 kJ/mol)

conformer  shape                                ΔE (kJ/mol)
1          C1-O2-C3-C4 -165°; C4-C5-S6-C7 68°   0.00
2          C1-O2-C3-C4 -165°; C4-C5-S6-C7 170°  0.41
3          C1-O2-C3-C4 -165°; C4-C5-S6-C7 -59°  1.43
4          C1-O2-C3-C4 56°; C4-C5-S6-C7 68°     7.87
5          C1-O2-C3-C4 56°; C4-C5-S6-C7 170°    8.24